# Conformers, computed (isolated molecules, atoms numbered as in the SMILES, hydrogens last, ±0.4 kJ/mol)

## N/C=C/C=C/C=C/CC(=O)O

| conformer | shape | energy above the lowest (kJ/mol) |
| --- | --- | --- |
| 1 | H12-N1-C2-C3 151°; C2-C3-C4-C5 179°; C4-C5-C6-C7 179°; C6-C7-C8-C9 127°; C7-C8-C9-O10 11° | 0.00 |
| 2 | H12-N1-C2-C3 19°; C2-C3-C4-C5 180°; C4-C5-C6-C7 180°; C6-C7-C8-C9 115°; C7-C8-C9-O10 -117° | 0.65 |
| 3 | H12-N1-C2-C3 18°; C2-C3-C4-C5 179°; C4-C5-C6-C7 179°; C6-C7-C8-C9 3°; C7-C8-C9-O10 -91° | 5.81 |
| 4 | H12-N1-C2-C3 15°; C2-C3-C4-C5 -28°; C4-C5-C6-C7 -179°; C6-C7-C8-C9 -129°; C7-C8-C9-O10 -20° | 12.49 |
| 5 | H12-N1-C2-C3 -151°; C2-C3-C4-C5 179°; C4-C5-C6-C7 -30°; C6-C7-C8-C9 -129°; C7-C8-C9-O10 -13° | 12.52 |

## N/C=C/C=C\C=C\CC(=O)O

| conformer | shape | energy above the lowest (kJ/mol) |
| --- | --- | --- |
| 1 | H12-N1-C2-C3 -19°; C2-C3-C4-C5 -179°; C4-C5-C6-C7 179°; C6-C7-C8-C9 127°; C7-C8-C9-O10 11° | 0.00 |
| 2 | H12-N1-C2-C3 -18°; C2-C3-C4-C5 -179°; C4-C5-C6-C7 -180°; C6-C7-C8-C9 114°; C7-C8-C9-O10 -116° | 0.31 |
| 3 | H12-N1-C2-C3 -18°; C2-C3-C4-C5 -179°; C4-C5-C6-C7 180°; C6-C7-C8-C9 -5°; C7-C8-C9-O10 -21° | 6.15 |
| 4 | H12-N1-C2-C3 18°; C2-C3-C4-C5 177°; C4-C5-C6-C7 -42°; C6-C7-C8-C9 -122°; C7-C8-C9-O10 -5° | 7.90 |

## CC(C)[C@H]1CCC[C@@H](C=O)C1

| conformer | shape | energy above the lowest (kJ/mol) |
| --- | --- | --- |
| 1 | C1-C2-C4-C5 179°; C7-C8-C9-O10 125°; C2 on C4 equatorial; C9 on C8 equatorial | 0.00 |
| 2 | C1-C2-C4-C5 -67°; C7-C8-C9-O10 124°; C2 on C4 equatorial; C9 on C8 equatorial | 0.00 |
| 3 | C1-C2-C4-C5 54°; C7-C8-C9-O10 -9°; C2 on C4 axial; C9 on C8 axial | 8.87 |
| 4 | C1-C2-C4-C5 54°; C7-C8-C9-O10 173°; C2 on C4 axial; C9 on C8 axial | 12.61 |
| 5 | C1-C2-C4-C5 51°; C7-C8-C9-O10 154°; C2 on C4 axial; C9 on C8 axial | 12.74 |